# Conformers (computed, gas phase, atoms numbered as in the SMILES, hydrogens last, ±0.4 kJ/mol)

## CN(CS(C)(=O)=O)C(=O)CO

conformer	shape	relative energy (kJ/mol)
1	C1-N2-C3-S4 -83°; N2-C3-S4-C5 -70°; C1-N2-C8-O9 177°; N2-C8-C10-O11 179°; C8-C10-O11-H22 2°; hydrogen bond O11-H···O9 1.96 Å	0.00
2	C1-N2-C3-S4 80°; N2-C3-S4-C5 71°; C1-N2-C8-O9 -175°; N2-C8-C10-O11 -178°; C8-C10-O11-H22 -3°; hydrogen bond O11-H···O9 1.97 Å	0.14
3	C1-N2-C3-S4 -72°; N2-C3-S4-C5 -61°; C1-N2-C8-O9 2°; N2-C8-C10-O11 -180°; C8-C10-O11-H22 -3°; hydrogen bond O11-H···O9 1.95 Å	13.00
4	C1-N2-C3-S4 -86°; N2-C3-S4-C5 -68°; C1-N2-C8-O9 178°; N2-C8-C10-O11 -57°; C8-C10-O11-H22 -73°	16.24
5	C1-N2-C3-S4 -85°; N2-C3-S4-C5 -66°; C1-N2-C8-O9 179°; N2-C8-C10-O11 69°; C8-C10-O11-H22 70°	17.38

## CN(CS(C)(=O)=O)C(=O)C[N+](=O)[O-]

conformer	shape	relative energy (kJ/mol)
1	C1-N2-C3-S4 -77°; N2-C3-S4-C5 -63°; C1-N2-C8-O9 175°; N2-C8-C10-N11 65°; C8-C10-N11-O12 29°	0.00
2	C1-N2-C3-S4 79°; N2-C3-S4-C5 62°; C1-N2-C8-O9 -176°; N2-C8-C10-N11 -87°; C8-C10-N11-O12 -172°	2.22
3	C1-N2-C3-S4 -87°; N2-C3-S4-C5 -69°; C1-N2-C8-O9 179°; N2-C8-C10-N11 -58°; C8-C10-N11-O12 -32°	2.47
4	C1-N2-C3-S4 -80°; N2-C3-S4-C5 -73°; C1-N2-C8-O9 174°; N2-C8-C10-N11 175°; C8-C10-N11-O12 -85°	5.87

## CN(CS(C)(=O)=O)C(=O)Cc1ccc(F)cc1

conformer	shape	relative energy (kJ/mol)
1	C1-N2-C3-S4 -88°; N2-C3-S4-C5 -68°; C1-N2-C8-O9 -178°; N2-C8-C10-C11 -73°; C8-C10-C11-C12 132°	0.00
2	C1-N2-C3-S4 -80°; N2-C3-S4-C5 -72°; C1-N2-C8-O9 175°; N2-C8-C10-C11 -80°; C8-C10-C11-C12 -48°	0.10
3	C1-N2-C3-S4 85°; N2-C3-S4-C5 98°; C1-N2-C8-O9 -168°; N2-C8-C10-C11 -71°; C8-C10-C11-C12 -26°	1.00
4	C1-N2-C3-S4 -79°; N2-C3-S4-C5 -74°; C1-N2-C8-O9 174°; N2-C8-C10-C11 173°; C8-C10-C11-C12 69°	5.44
5	C1-N2-C3-S4 87°; N2-C3-S4-C5 66°; C1-N2-C8-O9 -179°; N2-C8-C10-C11 173°; C8-C10-C11-C12 -97°	5.99